**Bond lengths and angles (computed, gas phase, atoms numbered as in the SMILES, hydrogens last)**

**O=C(O)N(Cc1ccccc1)C(F)F**

bond,length (Å)
O1=C2,1.206
C2-O3,1.352
C2-N4,1.365
N4-C5,1.470
C5-C6,1.507
C6:C7,1.394
C7:C8,1.390
C8:C9,1.391
C9:C10,1.390
C10:C11,1.391
N4-C12,1.409
C12-F13,1.355
C12-F14,1.361
C11:C6,1.395

angle,value (degrees)
O1-C2-O3,123.1
O1-C2-N4,124.3
O3-C2-N4,112.7
C2-N4-C5,118.3
C2-N4-C12,122.5
C5-N4-C12,118.8
N4-C5-C6,113.5
C5-C6-C7,120.4
C5-C6-C11,120.3
C7-C6-C11,119.2
C6-C7-C8,120.5
C7-C8-C9,120.0
C8-C9-C10,119.8
C9-C10-C11,120.2

**C#C[C@H]1[C@@H]([N+](=O)[O-])Cc2ncsc2CCN1C#C**

bond,length (Å)
C1#C2,1.204
C2-C3,1.461
C3-C4,1.550
C4-N5,1.511
N5=O6,1.224
N5-O7,1.215
C4-C8,1.524
C8-C9,1.495
C9:N10,1.376
N10:C11,1.299
C11:S12,1.720
S12:C13,1.716
C13-C14,1.495
C14-C15,1.531
C15-N16,1.459
N16-C17,1.340
C17#C18,1.209
N16-C3,1.467
C13:C9,1.369

angle,value (degrees)
C1-C2-C3,176.3
C2-C3-C4,112.6
C2-C3-N16,112.0
C4-C3-N16,110.8
C3-C4-N5,108.2
C3-C4-C8,116.1
N5-C4-C8,113.2
C4-N5-O6,115.7
C4-N5-O7,118.9
O6-N5-O7,125.4
C4-C8-C9,115.6
C8-C9-N10,120.2
C8-C9-C13,124.1
N10-C9-C13,115.7

**CO/C=C/[C@]12NCCCO[C@H]1N[C@@]1(O)CCNCC[C@@H]21**

bond,length (Å)
C1-O2,1.414
O2-C3,1.358
C3=C4,1.336
C4-C5,1.516
C5-N6,1.459
N6-C7,1.460
C7-C8,1.523
C8-C9,1.528
C9-O10,1.417
O10-C11,1.423
C11-N12,1.426
N12-C13,1.459
C13-O14,1.425
C13-C15,1.522
C15-C16,1.539
C16-N17,1.453
N17-C18,1.453
C18-C19,1.544
C19-C20,1.524
C11-C5,1.543
C20-C13,1.565
C20-C5,1.558

angle,value (degrees)
C1-O2-C3,116.1
O2-C3-C4,126.8
C3-C4-C5,127.2
C4-C5-N6,104.1
C4-C5-C11,107.1
C4-C5-C20,112.5
N6-C5-C11,112.9
N6-C5-C20,119.0
C11-C5-C20,101.0
C5-N6-C7,123.5
N6-C7-C8,110.8
C7-C8-C9,111.5
C8-C9-O10,112.9
C9-O10-C11,115.0

**N#C/C=C/C(=O)CCc1ccccc1**

bond,length (Å)
N1#C2,1.159
C2-C3,1.427
C3=C4,1.338
C4-C5,1.494
C5=O6,1.214
C5-C7,1.509
C7-C8,1.540
C8-C9,1.505
C9:C10,1.394
C10:C11,1.392
C11:C12,1.390
C12:C13,1.392
C13:C14,1.390
C14:C9,1.396

angle,value (degrees)
N1-C2-C3,179.4
C2-C3-C4,122.1
C3-C4-C5,119.7
C4-C5-O6,120.9
C4-C5-C7,117.5
O6-C5-C7,121.6
C5-C7-C8,110.4
C7-C8-C9,112.1
C8-C9-C10,120.8
C8-C9-C14,120.4
C10-C9-C14,118.7
C9-C10-C11,120.7
C10-C11-C12,120.1
C11-C12-C13,119.6

**N#C/C=C\C(=O)CCc1ccccc1**

bond,length (Å)
N1#C2,1.158
C2-C3,1.429
C3=C4,1.342
C4-C5,1.491
C5=O6,1.215
C5-C7,1.508
C7-C8,1.527
C8-C9,1.507
C9:C10,1.396
C10:C11,1.390
C11:C12,1.391
C12:C13,1.390
C13:C14,1.391
C14:C9,1.394

angle,value (degrees)
N1-C2-C3,177.1
C2-C3-C4,126.1
C3-C4-C5,129.0
C4-C5-O6,117.0
C4-C5-C7,120.7
O6-C5-C7,122.3
C5-C7-C8,112.7
C7-C8-C9,112.2
C8-C9-C10,119.9
C8-C9-C14,121.4
C10-C9-C14,118.7
C9-C10-C11,120.9
C10-C11-C12,120.0
C11-C12-C13,119.6

**O=C(Cc1ccco1)[C@H](O)OC(F)(F)F**

bond,length (Å)
O1=C2,1.207
C2-C3,1.511
C3-C4,1.483
C4:C5,1.355
C5:C6,1.433
C6:C7,1.353
C7:O8,1.362
C2-C9,1.537
C9-O10,1.363
C9-O11,1.444
O11-C12,1.347
C12-F13,1.322
C12-F14,1.328
C12-F15,1.337
O8:C4,1.365

angle,value (degrees)
O1-C2-C3,123.4
O1-C2-C9,118.3
C3-C2-C9,118.3
C2-C3-C4,112.7
C3-C4-C5,134.0
C3-C4-O8,115.7
C5-C4-O8,110.2
C4-C5-C6,106.3
C5-C6-C7,106.1
C6-C7-O8,110.6
C7-O8-C4,106.8
C2-C9-O10,110.9
C2-C9-O11,102.2
O10-C9-O11,113.0